Acidities of CCCC=NCC(=O)O, calculated (isolated molecules, 298.15 K, machine-learned potential, ±2 kJ/mol):

ion formed	atom	deprotonation enthalpy (kJ/mol)
CCCC=NCC(=O)[O-]	O	1428
CCCC=N[CH-]C(=O)O	C	1471